Electron affinities of radicals (calculated, isolated molecules, 298.15 K, from a machine-learned potential, ±0.5 kcal/mol):

radical: anion | electron affinity (kcal/mol)
[C]#CC(C)CCC(C)=O: [C-]#CC(C)CCC(C)=O | 73.4
C#CC(C)C[CH]C(C)=O: C#CC(C)C[CH-]C(C)=O | 44.2
C#CC(C)CCC([CH2])=O: C#CC(C)CCC([CH2-])=O | 45.1